Electron affinities of radicals, calculated (gas phase, 298.15 K, ±0.7 kcal/mol)

radical,anion,electron affinity (kcal/mol)
O=[N+]([O-])c1ccc(C2=C[N]c3ccccc32)cc1,O=[N+]([O-])c1ccc(-c2c[n-]c3ccccc23)cc1,72.0